## Computed proton affinities (gas phase, 298.15 K, from a machine-learned potential, ±1.9 kJ/mol)

### SC1CCCCOC1

ion formed,atom,proton affinity (kJ/mol)
[SH2+]C1CCCCOC1,S,824.8
SC1CCCC[OH+]C1,O,822.2

### SC1CCCNC1

ion formed,atom,proton affinity (kJ/mol)
SC1CCC[NH2+]C1,N,944.7
[SH2+]C1CCCNC1,S,808.8

### SC1CCCNC1COc1nncc2ccccc12

ion formed,atom,proton affinity (kJ/mol)
SC1CCC[NH2+]C1COc1nncc2ccccc12,N,1012.6
SC1CCCNC1COc1[nH+]ncc2ccccc12,N,1002.4
SC1CCCNC1COc1n[nH+]cc2ccccc12,N,970.3

### SC1CCNC2CC12

ion formed,atom,proton affinity (kJ/mol)
SC1CC[NH2+]C2CC12,N,934.1
[SH2+]C1CCNC2CC12,S,817.1

### SC1CCSO1

ion formed,atom,proton affinity (kJ/mol)
SC1CC[SH+]O1,S,843.1
[SH2+]C1CCSO1,S,801.0
SC1CCS[OH+]1,O,785.2

### SC1CNCCCO1

ion formed,atom,proton affinity (kJ/mol)
SC1C[NH2+]CCCO1,N,939.5
[SH2+]C1CNCCCO1,S,843.1